Bond dissociation enthalpies (computed, gas phase, 298.15 K, some bonds left out, ±0.5 kcal/mol)

C=CCC=CCCN

| bond | radicals formed | bond dissociation enthalpy (kcal/mol) |
| --- | --- | --- |
| C-C | vinyl radical, [CH]=C + [CH2]C=CCCN | 85.7 |
| C-C | allyl radical, [CH2]C=C + [CH]=CCCN | 86.3 |
| C-C | [CH]=CCC=C + [CH2]CN | 101.8 |
| C-C | [CH2]C=CCC=C + [CH2]N | 68.2 |
| C-N | [CH2]CC=CCC=C + amino radical, [NH2] | 86.3 |
| C-H | [CH]=CCC=CCCN + hydrogen atom, [H] | 110.9 |
| C-H | C=[C]CC=CCCN + hydrogen atom, [H] | 107.8 |
| C-H | C=C[CH]C=CCCN + hydrogen atom, [H] | 75.9 |
| C-H | C=CC[C]=CCCN + hydrogen atom, [H] | 108.8 |
| C-H | C=CCC=[C]CCN + hydrogen atom, [H] | 108.3 |
| C-H | C=CCC=C[CH]CN + hydrogen atom, [H] | 86.6 |
| C-H | C=CCC=CC[CH]N + hydrogen atom, [H] | 91.5 |
| N-H | C=CCC=CCC[NH] + hydrogen atom, [H] | 100.4 |

C=CCC=CCP(=O)(OC)OC

| bond | radicals formed | bond dissociation enthalpy (kcal/mol) |
| --- | --- | --- |
| C-C | vinyl radical, [CH]=C + [CH2]C=CCP(=O)(OC)OC | 85.5 |
| C-C | allyl radical, [CH2]C=C + [CH]=CCP(=O)(OC)OC | 86.9 |
| C-C | [CH]=CCC=C + [CH2]P(=O)(OC)OC | 102.3 |
| C-P | [CH2]C=CCC=C + CO[P](=O)OC | 77.9 |
| O-P | C=CCC=CC[P](=O)OC + methoxy radical, C[O] | 109.9 |
| C-O | C=CCC=CCP([O])(=O)OC + methyl radical, [CH3] | 90.8 |
| C-H | [CH]=CCC=CCP(=O)(OC)OC + hydrogen atom, [H] | 111.4 |
| C-H | C=[C]CC=CCP(=O)(OC)OC + hydrogen atom, [H] | 108.2 |
| C-H | C=C[CH]C=CCP(=O)(OC)OC + hydrogen atom, [H] | 76.9 |
| C-H | C=CC[C]=CCP(=O)(OC)OC + hydrogen atom, [H] | 108.6 |
| C-H | C=CCC=[C]CP(=O)(OC)OC + hydrogen atom, [H] | 108.3 |
| C-H | C=CCC=C[CH]P(=O)(OC)OC + hydrogen atom, [H] | 85.5 |
| C-H | [CH2]OP(=O)(CC=CCC=C)OC + hydrogen atom, [H] | 98.9 |

C=CCC=CCS(C)(=O)=O

| bond | radicals formed | bond dissociation enthalpy (kcal/mol) |
| --- | --- | --- |
| C-C | vinyl radical, [CH]=C + [CH2]C=CCS(C)(=O)=O | 85.6 |
| C-C | allyl radical, [CH2]C=C + [CH]=CCS(C)(=O)=O | 87.1 |
| C-C | [CH]=CCC=C + [CH2]S(C)(=O)=O | 105.3 |
| C-S | [CH2]C=CCC=C + C[S](=O)=O | 58.6 |
| C-S | C=CCC=CC[S](=O)=O + methyl radical, [CH3] | 72.2 |
| C-H | [CH]=CCC=CCS(C)(=O)=O + hydrogen atom, [H] | 110.8 |
| C-H | C=[C]CC=CCS(C)(=O)=O + hydrogen atom, [H] | 108.2 |
| C-H | C=C[CH]C=CCS(C)(=O)=O + hydrogen atom, [H] | 75.3 |
| C-H | C=CC[C]=CCS(C)(=O)=O + hydrogen atom, [H] | 108.8 |
| C-H | C=CCC=[C]CS(C)(=O)=O + hydrogen atom, [H] | 111.0 |
| C-H | C=CCC=C[CH]S(C)(=O)=O + hydrogen atom, [H] | 88.3 |
| C-H | [CH2]S(=O)(=O)CC=CCC=C + hydrogen atom, [H] | 104.8 |

CC(=O)CC=CCC(=O)OO

| bond | radicals formed | bond dissociation enthalpy (kcal/mol) |
| --- | --- | --- |
| C-C | methyl radical, [CH3] + O=[C]CC=CCC(=O)OO | 84.8 |
| C-C | acetyl radical, C[C]=O + [CH2]C=CCC(=O)OO | 68.9 |
| C-C | [CH2]C(C)=O + [CH]=CCC(=O)OO | 95.7 |
| C-C | [CH]=CCC(C)=O + [CH2]C(=O)OO | 97.3 |
| C-O | CC(=O)CC=CC[C]=O + [O]O | 82.5 |
| O-O | CC(=O)CC=CCC([O])=O + hydroxyl radical, [OH] | 46.1 |
| C-H | [CH2]C(=O)CC=CCC(=O)OO + hydrogen atom, [H] | 96.5 |
| C-H | CC(=O)[CH]C=CCC(=O)OO + hydrogen atom, [H] | 80.9 |
| C-H | CC(=O)C[C]=CCC(=O)OO + hydrogen atom, [H] | 109.2 |
| C-H | CC(=O)CC=[C]CC(=O)OO + hydrogen atom, [H] | 110.6 |
| C-H | CC(=O)CC=C[CH]C(=O)OO + hydrogen atom, [H] | 81.0 |
| O-H | CC(=O)CC=CCC(=O)O[O] + hydrogen atom, [H] | 97.3 |